Reaction enthalpies from bond strengths, calculated (isolated molecules, 298.15 K, bond dissociation enthalpies in kJ/mol, ±2 kJ/mol):

CC(=O)Cn1ccnn1 + hydrogen peroxide, OO → O=C(O)Cn1ccnn1 + methanol, CO: ΔH -269 kJ/mol
  broken: C-C in CC(=O)Cn1ccnn1 364, O-O in hydrogen peroxide, OO 210
  formed: C-O in O=C(O)Cn1ccnn1 459, C-O in methanol, CO 384

CCC(=O)CC1CC1 + water, O → CCC(=O)C(O)C1CC1 + hydrogen, [H][H]: ΔH 68 kJ/mol
  broken: C-H in CCC(=O)CC1CC1 368, O-H in water, O 496
  formed: C-O in CCC(=O)C(O)C1CC1 361, H-H in hydrogen, [H][H] 435